Calculated forces (±0.009 eV/Å), one bond to hydrogen stretched or pressed. Atoms in the order of the SMILES, hydrogens last

molecule                  bond    relaxed length (Å)  length (Å)  force on H, away from its neighbour (eV/Å)  energy above the relaxed shape (eV)
O=C(NOC(F)(F)F)NC(F)(F)F  N9–H15  1.003               1.205       -5.138                                      0.633